Calculated positions (bohr), relaxed molecules. Atoms in the order of the SMILES, hydrogens last

atom x y z
C1 0.037 -3.235 2.774
C2 0.899 -0.579 2.011
C3 3.692 -0.264 2.701
C4 -0.666 1.381 3.424
C5 0.652 -0.344 -0.813
C6 -0.695 1.379 -2.054
C7 -0.872 1.490 -4.875
F8 0.613 -0.342 -5.997
C9 -3.587 1.029 -5.671
O10 -5.197 2.630 -5.528
H11 0.298 -3.512 4.801
H12 1.126 -4.676 1.783
H13 -1.956 -3.514 2.331
H14 3.960 -0.528 4.728
H15 4.857 -1.650 1.715
H16 4.364 1.616 2.195
H17 -0.072 3.297 2.951
H18 -0.432 1.129 5.454
H19 -2.672 1.194 2.988
H20 1.709 -1.722 -1.906
H21 -1.798 2.807 -1.086
H22 -0.275 3.330 -5.591
H23 -3.981 -0.908 -6.336

Bonds of each atom but hydrogen, with their lengths:
C1: C2 2.895, H11 2.062, H12 2.060, H13 2.061
C2: C1 2.895, C3 2.894, C4 2.879, C5 2.845
C3: C2 2.894, H14 2.062, H15 2.062, H16 2.060
C4: C2 2.879, H17 2.061, H18 2.059, H19 2.061
C5: C2 2.845, C6 2.515, H20 2.052
C6: C5 2.515, C7 2.829, H21 2.048
C7: C6 2.829, F8 2.612, C9 2.867, H22 2.063
F8: C7 2.612
C9: C7 2.867, O10 2.275, H23 2.086
O10: C9 2.275

Double bonds: C5=C6, C9=O10

SMILES: CC(C)(C)/C=C/[C@@H](F)C=O

---

atom x y z
C1 0.368 6.178 -7.944
C2 1.766 4.440 -7.494
C3 3.453 2.337 -6.893
C4 2.478 0.763 -4.751
C5 1.390 1.573 -2.438
C6 0.906 -0.620 -1.190
C7 -0.204 -1.186 1.267
C8 -0.885 0.789 2.885
C9 -1.941 0.285 5.225
C10 -2.303 -2.216 5.921
N11 -3.421 -2.763 8.402
O12 -3.930 -0.967 9.760
O13 -3.771 -4.977 8.949
C14 -1.649 -4.213 4.360
C15 -0.590 -3.687 2.021
O16 1.633 -2.598 -2.617
N17 2.624 -1.701 -4.883
H18 -0.861 7.705 -8.368
H19 5.309 3.083 -6.393
H20 3.706 1.125 -8.535
H21 1.010 3.480 -1.855
H22 -0.586 2.726 2.313
H23 -2.477 1.777 6.505
H24 -1.968 -6.127 4.980
H25 -0.066 -5.211 0.770

Bonds of each atom but hydrogen, with their lengths:
C1: C2 2.275, H18 2.005
C2: C1 2.275, C3 2.762
C3: C2 2.762, C4 2.831, H19 2.062, H20 2.056
C4: C3 2.831, C5 2.681, N17 2.472
C5: C4 2.681, C6 2.569, H21 2.030
C6: C5 2.569, C7 2.755, O16 2.545
C7: C6 2.755, C8 2.642, C15 2.641
C8: C7 2.642, C9 2.616, H22 2.042
C9: C8 2.616, C10 2.621, H23 2.038
C10: C9 2.621, N11 2.776, C14 2.618
N11: C10 2.776, O12 2.308, O13 2.307
O12: N11 2.308
O13: N11 2.307
C14: C10 2.618, C15 2.621, H24 2.037
C15: C7 2.641, C14 2.621, H25 2.040
O16: C6 2.545, N17 2.631
N17: C4 2.472, O16 2.631

Double bond: N11=O12
Triple bond: C1#C2
Aromatic bonds: C4:C5, C4:N17, C5:C6, C6:O16, C7:C8, C7:C15, C8:C9, C9:C10, C10:C14, C14:C15, O16:N17

SMILES: C#CCc1cc(-c2ccc([N+](=O)[O-])cc2)on1

---

atom x y z
C1 4.015 0.506 -2.238
C2 4.632 -0.685 0.328
Si3 3.495 -3.982 0.708
O4 0.394 -4.273 0.390
C5 -1.281 -3.650 2.324
O6 -1.193 -1.074 2.969
C7 -2.211 0.609 1.280
C8 -2.293 3.112 2.089
C9 -3.289 4.956 0.517
C10 -4.208 4.324 -1.867
C11 -4.108 1.826 -2.656
C12 -3.105 -0.050 -1.104
H13 4.775 2.412 -2.374
H14 1.981 0.622 -2.530
H15 4.810 -0.600 -3.784
H16 3.837 0.456 1.856
H17 6.678 -0.712 0.632
H18 4.193 -4.952 3.241
H19 4.552 -5.614 -1.285
H20 -0.798 -4.636 4.067
H21 -3.177 -4.167 1.705
H22 -1.585 3.567 3.949
H23 -3.357 6.895 1.160
H24 -4.981 5.764 -3.089
H25 -4.798 1.311 -4.509
H26 -2.975 -1.968 -1.781

Bonds of each atom but hydrogen, with their lengths:
C1: C2 2.895, H13 2.056, H14 2.058, H15 2.060
C2: C1 2.895, Si3 3.508, H16 2.066, H17 2.069
Si3: C2 3.508, O4 3.131, H18 2.801, H19 2.784
O4: Si3 3.131, C5 2.633
C5: O4 2.633, O6 2.657, H20 2.060, H21 2.060
O6: C5 2.657, C7 2.593
C7: O6 2.593, C8 2.632, C12 2.630
C8: C7 2.632, C9 2.620, H22 2.042
C9: C8 2.620, C10 2.632, H23 2.044
C10: C9 2.632, C11 2.622, H24 2.041
C11: C10 2.622, C12 2.633, H25 2.043
C12: C7 2.630, C11 2.633, H26 2.038

Aromatic bonds: C7:C8, C7:C12, C8:C9, C9:C10, C10:C11, C11:C12

SMILES: CC[SiH2]OCOc1ccccc1

---

atom x y z
C1 -1.638 -4.574 1.871
P2 -2.419 -1.646 0.184
C3 -2.328 0.591 2.830
C4 0.700 -1.002 -1.366
C5 2.850 -0.683 0.486
O6 3.808 -2.251 1.837
N7 3.568 1.843 0.438
C8 2.338 3.265 -1.355
O9 2.529 5.515 -1.658
C10 0.694 1.475 -2.898
N11 -1.763 2.650 -3.204
H12 -1.363 -6.099 0.515
H13 0.040 -4.411 3.049
H14 -3.263 -5.060 3.042
H15 -3.976 0.239 4.015
H16 -2.456 2.511 2.104
H17 -0.637 0.384 3.993
H18 1.078 -2.657 -2.530
H19 4.871 2.560 1.626
H20 1.705 1.172 -4.683
H21 -1.518 4.452 -3.800
H22 -2.820 1.723 -4.495

Bonds of each atom but hydrogen, with their lengths:
C1: P2 3.468, H12 2.059, H13 2.057, H14 2.061
P2: C1 3.468, C3 3.466, C4 3.542
C3: P2 3.466, H15 2.060, H16 2.057, H17 2.063
C4: P2 3.542, C5 2.856, C10 2.912, H18 2.058
C5: C4 2.856, O6 2.281, N7 2.627
O6: C5 2.281
N7: C5 2.627, C8 2.598, H19 1.903
C8: N7 2.598, O9 2.278, C10 2.879
O9: C8 2.278
C10: C4 2.912, C8 2.879, N11 2.741, H20 2.074
N11: C10 2.741, H21 1.914, H22 1.909

Double bonds: C5=O6, C8=O9

SMILES: CP(C)[C@@H]1C(=O)NC(=O)[C@@H]1N

---

atom x y z
F1 7.318 0.926 3.151
C2 5.617 0.341 1.370
C3 3.146 0.559 1.793
C4 1.298 -0.073 -0.116
C5 -1.216 0.118 0.241
C6 -3.047 -0.522 -1.685
C7 -5.534 -0.319 -1.300
Br8 -7.927 -1.141 -3.786
H9 6.479 -0.303 -0.365
H10 2.509 1.229 3.617
H11 1.996 -0.739 -1.924
H12 -1.928 0.782 2.043
H13 -2.352 -1.183 -3.492
H14 -6.363 0.326 0.449

Bonds of each atom but hydrogen, with their lengths:
F1: C2 2.531
C2: F1 2.531, C3 2.516, H9 2.042
C3: C2 2.516, C4 2.731, H10 2.045
C4: C3 2.731, C5 2.546, H11 2.049
C5: C4 2.546, C6 2.733, H12 2.048
C6: C5 2.733, C7 2.525, H13 2.046
C7: C6 2.525, Br8 3.547, H14 2.040
Br8: C7 3.547

Double bonds: C2=C3, C4=C5, C6=C7

SMILES: F/C=C/C=C/C=C/Br

---

atom x y z
C1 -4.140 1.431 0.687
C2 -1.654 1.363 0.274
C3 -0.085 -0.908 0.609
C4 2.637 -0.615 1.480
C5 2.110 -1.378 -1.162
O6 2.683 0.414 -3.014
H7 -5.209 3.148 0.415
H8 -5.159 -0.227 1.315
H9 -0.685 3.052 -0.355
H10 -1.078 -2.574 1.253
H11 3.292 1.302 1.730
H12 3.396 -1.990 2.778
H13 2.471 -3.320 -1.697
H14 1.424 0.303 -4.315

Bonds of each atom but hydrogen, with their lengths:
C1: C2 2.521, H7 2.041, H8 2.045
C2: C1 2.521, C3 2.781, H9 2.046
C3: C2 2.781, C4 2.873, C5 2.859, H10 2.044
C4: C3 2.873, C5 2.800, H11 2.041, H12 2.038
C5: C3 2.859, C4 2.800, O6 2.640, H13 2.046
O6: C5 2.640, H14 1.814

Double bond: C1=C2

SMILES: C=C[C@@H]1C[C@@H]1O